Distorted molecules, calculated positions (Å) and forces (eV/Å, ±0.009). Atoms in the order of the SMILES, hydrogens last

## OCC/C(=N\O)C1CCC1

Energy above the relaxed shape: 5.660 eV

Positions:
O1 1.134 1.983 -1.462
C2 1.344 0.601 -1.770
C3 1.822 -0.205 -0.458
C4 0.722 -0.038 0.501
N5 0.798 1.057 1.359
O6 2.014 1.834 1.252
C7 -0.504 -0.773 0.553
C8 -1.470 -0.678 -0.544
C9 -2.579 -1.144 0.464
C10 -1.547 -0.667 1.676
H11 1.647 2.272 -0.909
H12 2.280 0.567 -2.617
H13 0.532 0.199 -2.323
H14 2.789 0.156 -0.219
H15 1.769 -1.341 -0.787
H16 1.926 2.507 1.825
H17 -0.093 -1.926 0.565
H18 -1.637 0.274 -0.993
H19 -1.533 -1.437 -1.434
H20 -3.580 -0.451 0.353
H21 -2.719 -1.983 0.550
H22 -1.660 -1.159 2.501
H23 -1.682 0.541 1.781

Forces:
O1 -9.532 -5.714 -10.120
C2 4.839 1.197 -0.766
C3 -2.742 -2.576 -3.757
C4 2.896 6.508 4.056
N5 -0.432 -2.529 -1.567
O6 0.186 -4.806 -3.961
C7 2.402 -5.045 1.403
C8 -3.000 -3.158 -2.304
C9 1.229 19.408 -0.396
C10 -1.720 6.528 -7.277
H11 8.884 4.415 9.507
H12 -2.199 -0.188 2.270
H13 -1.049 -0.187 0.153
H14 0.641 0.045 0.707
H15 0.757 2.117 0.603
H16 -1.036 3.294 3.268
H17 -1.029 2.214 -0.071
H18 -0.095 0.923 0.199
H19 1.098 1.289 1.422
H20 2.253 -2.133 0.516
H21 -2.755 -15.720 0.961
H22 0.338 -2.867 4.860
H23 0.064 -3.013 0.293

## C#CCC/C=C/Cc1ccccc1

Energy above the relaxed shape: 11.509 eV

Positions:
C1 0.489 -2.307 2.043
C2 1.381 -2.263 1.536
C3 2.786 -1.993 1.149
C4 3.085 -0.359 0.658
C5 2.302 0.147 -0.204
C6 1.299 0.997 -0.070
C7 0.250 1.443 -1.152
C8 -0.950 1.214 -0.948
C9 -1.462 -0.023 -0.612
C10 -2.879 -0.362 -0.227
C11 -3.768 0.417 -0.377
C12 -3.528 1.627 -0.725
C13 -2.036 2.151 -1.043
H14 -0.521 -2.559 2.450
H15 3.567 -2.330 2.034
H16 3.074 -2.448 0.174
H17 2.859 0.040 1.774
H18 4.119 -0.262 0.590
H19 2.462 -0.303 -1.079
H20 0.861 1.286 0.893
H21 0.524 2.503 -1.293
H22 0.641 1.092 -2.220
H23 -0.587 -0.853 -0.320
H24 -3.024 -1.608 -0.022
H25 -5.027 0.108 -0.448
H26 -4.247 2.492 -0.911
H27 -1.780 3.268 -1.115

Forces:
C1 -29.190 -2.768 15.080
C2 28.566 2.667 -14.368
C3 1.891 0.439 -1.054
C4 3.537 -4.791 14.173
C5 -6.191 4.189 -4.923
C6 -2.985 0.209 -0.271
C7 17.003 2.881 -4.422
C8 -16.567 -1.790 2.282
C9 0.576 -4.227 2.989
C10 13.677 -13.420 0.789
C11 -15.522 3.437 -1.197
C12 4.812 10.591 -3.397
C13 -2.583 -0.649 1.567
H14 1.748 0.767 -0.492
H15 -2.045 1.027 -2.403
H16 -0.260 -0.634 1.000
H17 0.593 -0.001 -2.232
H18 1.778 -0.148 -0.673
H19 0.165 -0.983 -4.373
H20 0.979 0.088 0.142
H21 -0.566 0.076 0.231
H22 -0.699 0.057 1.912
H23 -2.633 1.909 -1.004
H24 0.334 3.811 -0.388
H25 3.747 0.666 0.797
H26 0.676 -1.686 0.453
H27 -0.839 -1.721 -0.219